**Reaction enthalpies from bond strengths (computed, isolated molecules, 298.15 K, bond dissociation enthalpies in kJ/mol, ±2 kJ/mol)**

Clc1cc(C2CC2)ccn1 + hydrogen chloride (Cl) → Clc1cc(C2CC2Cl)ccn1 + hydrogen ([H][H]): ΔH 70.7 kJ/mol
  broken: C-H in Clc1cc(C2CC2)ccn1 454.5, Cl-H in hydrogen chloride (Cl) 431.1
  formed: C-Cl in Clc1cc(C2CC2Cl)ccn1 379.5, H-H in hydrogen ([H][H]) 435.4

C=CC(SC=CC1CCC1)c1ccccc1 + water (O) → OC=CC1CCC1 + C=CC(S)c1ccccc1: ΔH 39.9 kJ/mol
  broken: C-S in C=CC(SC=CC1CCC1)c1ccccc1 365.0, O-H in water (O) 496.4
  formed: C-O in OC=CC1CCC1 456.3, S-H in C=CC(S)c1ccccc1 365.2